Conformers, calculated (isolated molecules, atoms numbered as in the SMILES, hydrogens last, ±0.1 kcal/mol)

**C[Si](C)(C)c1nnc2c(n1)NCC[C@H]2NN**

conformer: shape | energy above the lowest (kcal/mol)
1: C1-Si2-C5-N6 175°; C13-C14-N15-N16 -72°; C14-N15-N16-H33 -86° | 0.00
2: C1-Si2-C5-N6 -180°; C13-C14-N15-N16 -174°; C14-N15-N16-H33 26° | 0.71
3: C1-Si2-C5-N6 176°; C13-C14-N15-N16 -75°; C14-N15-N16-H33 87° | 0.74
4: C1-Si2-C5-N6 -76°; C13-C14-N15-N16 -78°; C14-N15-N16-H33 85° | 1.98
5: C1-Si2-C5-N6 -83°; C13-C14-N15-N16 -159°; C14-N15-N16-H33 -70° | 3.56

**C[Si](C)(C)c1nnc2n[nH]nc2c1N(O)C#N**

1: C1-Si2-C5-N6 -113°; C12-C13-N14-O15 -43°; C13-N14-O15-H28 62°; hydrogen bond O15-H···N11 2.24 Å | 0.00
2: C1-Si2-C5-N6 12°; C12-C13-N14-O15 -67°; C13-N14-O15-H28 -110° | 0.58

**C[Si](C)(C)c1nnc2nc(Br)cc(F)c2n1**

1: C1-Si2-C5-N6 -180° | 0.00
2: C1-Si2-C5-N6 0° | 0.31

**C[Si](C)(C)c1nncc(C#N)n1**

1: C1-Si2-C5-N6 0° | 0.00
2: C1-Si2-C5-N6 180° | 0.04

**C[Si](C)(C)c1nncc(C(=O)C[C@H]2C[C@H](O)N[C@@H](C(F)F)C2)n1**

1: C1-Si2-C5-N6 -164°; C8-C9-C10-O11 -1°; C9-C10-C12-C13 -71°; C10-C12-C13-C14 175°; C14-C15-O16-H40 59°; C12 on C13 equatorial; O16 on C15 axial; C19 on C18 equatorial | 0.00
2: C1-Si2-C5-N6 17°; C8-C9-C10-O11 2°; C9-C10-C12-C13 -176°; C10-C12-C13-C14 70°; C14-C15-O16-H40 50°; C12 on C13 equatorial; O16 on C15 axial; C19 on C18 equatorial | 0.12
3: C1-Si2-C5-N6 -175°; C8-C9-C10-O11 3°; C9-C10-C12-C13 -169°; C10-C12-C13-C14 71°; C14-C15-O16-H40 -29°; C12 on C13 equatorial; O16 on C15 axial; C19 on C18 equatorial | 0.85
4: C1-Si2-C5-N6 174°; C8-C9-C10-O11 -1°; C9-C10-C12-C13 -73°; C10-C12-C13-C14 170°; C14-C15-O16-H40 -52°; C12 on C13 equatorial; O16 on C15 axial; C19 on C18 equatorial | 0.99
5: C1-Si2-C5-N6 -67°; C8-C9-C10-O11 3°; C9-C10-C12-C13 -172°; C10-C12-C13-C14 70°; C14-C15-O16-H40 51°; C12 on C13 equatorial; O16 on C15 axial; C19 on C18 equatorial | 1.75

**C[Si](C)(C)c1nncc(C(=O)C[C@@H]2C[C@H](C(F)F)N[C@H](O)C2)n1**

1: C1-Si2-C5-N6 -90°; C8-C9-C10-O11 -1°; C9-C10-C12-C13 -76°; C10-C12-C13-C14 -64°; C14-C15-C16-F17 -180°; C12 on C13 equatorial; C16 on C15 equatorial; O21 on C20 equatorial | 0.00
2: C1-Si2-C5-N6 -149°; C8-C9-C10-O11 3°; C9-C10-C12-C13 -170°; C10-C12-C13-C14 -167°; C14-C15-C16-F17 57°; C12 on C13 equatorial; C16 on C15 equatorial; O21 on C20 equatorial | 0.48
3: C1-Si2-C5-N6 -112°; C8-C9-C10-O11 -3°; C9-C10-C12-C13 -95°; C10-C12-C13-C14 59°; C14-C15-C16-F17 62°; C12 on C13 equatorial; C16 on C15 equatorial; O21 on C20 equatorial | 0.50
4: C1-Si2-C5-N6 177°; C8-C9-C10-O11 2°; C9-C10-C12-C13 -180°; C10-C12-C13-C14 63°; C14-C15-C16-F17 62°; C12 on C13 equatorial; C16 on C15 equatorial; O21 on C20 equatorial | 1.13
5: C1-Si2-C5-N6 -46°; C8-C9-C10-O11 1°; C9-C10-C12-C13 -77°; C10-C12-C13-C14 -66°; C14-C15-C16-F17 -60°; C12 on C13 equatorial; C16 on C15 equatorial; O21 on C20 equatorial | 1.46